# Computed enthalpies of homolysis (isolated molecules, 298.15 K, machine-learned potential, ±0.02 eV)

## CC(C)C(Br)CC1CO1

bond: radicals formed | enthalpy of homolysis (eV)
C-H: CC(C)C(Br)CC1[CH]O1 + hydrogen atom ([H]) | 4.496
C-H: CC(C)C(Br)C[C]1CO1 + hydrogen atom ([H]) | 4.469
C-H: [CH2]C(C)C(Br)CC1CO1 + hydrogen atom ([H]) | 4.420
C-H: CC(C)[C](Br)CC1CO1 + hydrogen atom ([H]) | 4.226
C-H: CC(C)C(Br)[CH]C1CO1 + hydrogen atom ([H]) | 4.167
C-C: [CH2]C(Br)C(C)C + [CH]1CO1 | 4.102
C-H: C[C](C)C(Br)CC1CO1 + hydrogen atom ([H]) | 4.020
C-C: isopropyl radical (C[CH]C) + Br[CH]CC1CO1 | 3.823
C-C: CC(C)[CH]Br + [CH2]C1CO1 | 3.776
C-C: methyl radical ([CH3]) + C[CH]C(Br)CC1CO1 | 3.687
C-Br: CC(C)[CH]CC1CO1 + bromine atom ([Br]) | 3.115

## CC(=O)OC1COC(C(N)=O)C1

N-H: CC(=O)OC1COC(C([NH])=O)C1 + hydrogen atom ([H]) | 5.040
C-N: CC(=O)OC1COC([C]=O)C1 + amino radical ([NH2]) | 4.459
C-H: CC(=O)O[C]1COC(C(N)=O)C1 + hydrogen atom ([H]) | 4.408
C-O: acetyl radical (C[C]=O) + NC(=O)C1CC([O])CO1 | 4.387
C-H: CC(=O)OC1[CH]C(C(N)=O)OC1 + hydrogen atom ([H]) | 4.360
C-H: [CH2]C(=O)OC1COC(C(N)=O)C1 + hydrogen atom ([H]) | 4.300
C-C: methyl radical ([CH3]) + NC(=O)C1CC(O[C]=O)CO1 | 4.153
C-H: CC(=O)OC1[CH]OC(C(N)=O)C1 + hydrogen atom ([H]) | 4.105
C-O: CC([O])=O + NC(=O)C1C[CH]CO1 | 3.893
C-H: CC(=O)OC1CO[C](C(N)=O)C1 + hydrogen atom ([H]) | 3.787
C-C: CC(=O)OC1C[CH]OC1 + N[C]=O | 3.708

## CC(C)CCc1cccc(C=O)c1

C-H: CC(C)CCc1cc[c]c(C=O)c1 + hydrogen atom ([H]) | 4.927
C-H: CC(C)CCc1[c]c(C=O)ccc1 + hydrogen atom ([H]) | 4.923
C-H: CC(C)CCc1c[c]cc(C=O)c1 + hydrogen atom ([H]) | 4.893
C-H: CC(C)CCc1[c]ccc(C=O)c1 + hydrogen atom ([H]) | 4.880
C-C: [CH2]CC(C)C + O=Cc1c[c]ccc1 | 4.487
C-H: [CH2]C(C)CCc1cccc(C=O)c1 + hydrogen atom ([H]) | 4.405
C-H: CC(C)[CH]Cc1cccc(C=O)c1 + hydrogen atom ([H]) | 4.321
C-C: CC(C)CCc1c[c]ccc1 + formyl radical ([CH]=O) | 4.301
C-H: C[C](C)CCc1cccc(C=O)c1 + hydrogen atom ([H]) | 4.173
C-H: CC(C)CCc1cccc([C]=O)c1 + hydrogen atom ([H]) | 3.943
C-C: methyl radical ([CH3]) + C[CH]CCc1cccc(C=O)c1 | 3.827
C-C: isopropyl radical (C[CH]C) + [CH2]Cc1cccc(C=O)c1 | 3.827
C-H: CC(C)C[CH]c1cccc(C=O)c1 + hydrogen atom ([H]) | 3.810
C-C: [CH2]C(C)C + [CH2]c1cccc(C=O)c1 | 3.369

## Sc1ccc2c(Cc3ccccc3)c[nH]c2c1

C-H: Sc1ccc2c(Cc3ccccc3)[c][nH]c2c1 + hydrogen atom ([H]) | 5.175
C-H: Sc1[c]c2[nH]cc(Cc3ccccc3)c2cc1 + hydrogen atom ([H]) | 4.951
C-H: Sc1[c]cc2c(Cc3ccccc3)c[nH]c2c1 + hydrogen atom ([H]) | 4.909
C-H: Sc1c[c]c2c(Cc3ccccc3)c[nH]c2c1 + hydrogen atom ([H]) | 4.895
C-H: Sc1ccc2c(Cc3cc[c]cc3)c[nH]c2c1 + hydrogen atom ([H]) | 4.894
C-H: Sc1ccc2c(Cc3[c]cccc3)c[nH]c2c1 + hydrogen atom ([H]) | 4.876
C-H: Sc1ccc2c(Cc3c[c]ccc3)c[nH]c2c1 + hydrogen atom ([H]) | 4.873
C-C: Sc1ccc2[c]c[nH]c2c1 + benzyl radical ([CH2]c1ccccc1) | 4.278
C-C: [CH2]c1c[nH]c2cc(S)ccc12 + phenyl radical ([c]1ccccc1) | 3.933
N-H: Sc1ccc2c(c1)[N]C=C2Cc1ccccc1 + hydrogen atom ([H]) | 3.878
C-S: sulfanyl radical ([SH]) + [c]1ccc2c(Cc3ccccc3)c[nH]c2c1 | 3.809
C-H: Sc1ccc2c([CH]c3ccccc3)c[nH]c2c1 + hydrogen atom ([H]) | 3.541
S-H: [S]c1ccc2c(Cc3ccccc3)c[nH]c2c1 + hydrogen atom ([H]) | 3.362

## CC(=O)C=CC=O

C-H: CC(=O)C=[C]C=O + hydrogen atom ([H]) | 4.797
C-H: CC(=O)[C]=CC=O + hydrogen atom ([H]) | 4.735
C-H: [CH2]C(=O)C=CC=O + hydrogen atom ([H]) | 4.173
C-C: acetyl radical (C[C]=O) + [CH]=CC=O | 4.131
C-C: [CH]=CC(C)=O + formyl radical ([CH]=O) | 4.129
C-H: CC(=O)C=C[C]=O + hydrogen atom ([H]) | 3.958
C-C: methyl radical ([CH3]) + O=[C]C=CC=O | 3.731

## c1cc(C2CC2)ncc1C1CC1

C-C: [c]1ccc(C2CC2)nc1 + [CH]1CC1 | 4.886
C-H: [c]1cc(C2CC2)cnc1C1CC1 + hydrogen atom ([H]) | 4.883
C-H: [c]1cc(C2CC2)ncc1C1CC1 + hydrogen atom ([H]) | 4.857
C-C: [c]1ccc(C2CC2)cn1 + [CH]1CC1 | 4.770
C-H: [CH]1CC1c1ccc(C2CC2)nc1 + hydrogen atom ([H]) | 4.723
C-H: [CH]1CC1c1ccc(C2CC2)cn1 + hydrogen atom ([H]) | 4.719
C-H: [c]1nc(C2CC2)ccc1C1CC1 + hydrogen atom ([H]) | 4.550
C-H: c1cc([C]2CC2)ncc1C1CC1 + hydrogen atom ([H]) | 4.382
C-H: c1cc(C2CC2)ncc1[C]1CC1 + hydrogen atom ([H]) | 4.193